Reaction enthalpies from bond strengths, computed (gas phase, 298.15 K, bond dissociation enthalpies in kJ/mol, machine-learned potential, ±2 kJ/mol)

CSc1cccc(C(=O)CF)c1 + ClCl (chlorine) -> O=C(CF)c1cccc(SCCl)c1 + Cl (hydrogen chloride)
Broken: C-H in CSc1cccc(C(=O)CF)c1 396, Cl-Cl in ClCl (chlorine) 242
Formed: C-Cl in O=C(CF)c1cccc(SCCl)c1 315, H-Cl in Cl (hydrogen chloride) 431
ΔH = 638 - 746 = -108 kJ/mol

CSc1cccc(C(=O)C[N+](=O)[O-])c1 + S (hydrogen sulfide) -> O=C(S)C[N+](=O)[O-] + CSc1ccccc1 (methylthiobenzene)
Broken: C-C in CSc1cccc(C(=O)C[N+](=O)[O-])c1 417, S-H in S (hydrogen sulfide) 380
Formed: C-S in O=C(S)C[N+](=O)[O-] 308, C-H in CSc1ccccc1 (methylthiobenzene) 466
ΔH = 797 - 774 = 23 kJ/mol

Cc1cccc(C(=O)CC2CC2)c1 + OO (hydrogen peroxide) -> Cc1cccc(C(=O)O)c1 + OCC1CC1 (hydroxymethylcyclopropane)
Broken: C-C in Cc1cccc(C(=O)CC2CC2)c1 338, O-O in OO (hydrogen peroxide) 210
Formed: C-O in Cc1cccc(C(=O)O)c1 458, C-O in OCC1CC1 (hydroxymethylcyclopropane) 385
ΔH = 548 - 843 = -295 kJ/mol

Cc1cccc(C(=O)CCO)c1 + Br (hydrogen bromide) -> O=C(CCO)c1cccc(Br)c1 + C (methane)
Broken: C-C in Cc1cccc(C(=O)CCO)c1 433, Br-H in Br (hydrogen bromide) 365
Formed: C-Br in O=C(CCO)c1cccc(Br)c1 342, C-H in C (methane) 438
ΔH = 798 - 780 = 18 kJ/mol